Computed vibrations (isolated molecules, harmonic)

CN(C)CCCO, C5H13NO

Frequencies (harmonic, cm-1): 76, 120, 158, 248, 262, 291, 344, 404, 413, 448, 532, 698, 788, 876, 915, 942, 999, 1067, 1088, 1107, 1116, 1127, 1189, 1201, 1250, 1282, 1305, 1330, 1380, 1400, 1416, 1443, 1470, 1474, 1489, 1496, 1500, 1507, 1514, 1518, 1522, 2937, 2952, 2957, 2979, 3042, 3056, 3082, 3088, 3091, 3094, 3128, 3140, 3635
Zero-point energy: 115.6 kcal/mol
Entropy at 298.15 K (vibrations below 60 cm^-1 counted as 60): 369.5 J/(mol K)
Rotational constants (GHz): 3.956, 1.701, 1.585

CN(C)CCN(C)C, C6H16N2

Frequencies (harmonic, cm-1): 75, 84, 110, 221, 264, 268, 275, 313, 325, 348, 385, 388, 442, 442, 623, 810, 816, 954, 977, 1067, 1069, 1072, 1088, 1116, 1122, 1132, 1172, 1182, 1219, 1271, 1299, 1307, 1324, 1340, 1404, 1429, 1438, 1439, 1466, 1472, 1491, 1492, 1495, 1496, 1501, 1509, 1513, 1516, 1522, 1525, 2897, 2908, 2923, 2923, 2930, 2932, 3054, 3070, 3071, 3072, 3085, 3086, 3119, 3120, 3136, 3136
Zero-point energy: 140.2 kcal/mol
Entropy at 298.15 K (vibrations below 60 cm^-1 counted as 60): 396.4 J/(mol K)
Rotational constants (GHz): 3.733, 1.134, 1.045